Distorted molecules: computed positions (Å), displacements from the relaxed shape (Å), forces (eV/Å, ±0.009) and work on the way back, half of force times distance (eV); atoms in the order of the SMILES, hydrogens last

Clc1ccc(C/C=C/Br)cc1

atom x y z dx dy dz Fx Fy Fz work
Cl1 -2.473 1.480 -3.327 0.047 -0.020 -0.135 0.051 -0.422 0.636 0.038
C2 -1.621 1.055 -1.870 -0.012 -0.014 -0.086 2.651 -0.563 2.754 0.130
C3 -0.333 1.780 -1.628 0.039 0.122 -0.064 -2.723 -5.284 4.332 0.514
C4 0.429 1.382 -0.413 0.080 0.074 0.016 -7.423 -3.731 -2.780 0.457
C5 -0.119 0.298 0.390 0.029 -0.084 -0.095 0.548 2.478 1.354 0.160
C6 0.629 -0.070 1.672 -0.028 -0.058 -0.018 1.303 1.151 1.092 0.061
C7 1.591 -1.235 1.487 0.006 -0.057 0.024 -3.425 1.596 -3.753 0.101
C8 1.620 -1.875 0.325 -0.077 -0.054 0.017 0.047 0.239 -1.041 0.017
Br9 2.834 -3.229 -0.066 -0.040 0.047 -0.143 0.501 -0.651 0.099 0.032
C10 -1.429 -0.193 0.283 -0.037 0.003 0.046 0.186 -2.302 0.138 0.004
C11 -2.115 -0.030 -0.871 0.013 -0.170 0.022 -1.512 4.241 -4.672 0.422
H12 -0.008 2.413 -2.333 -0.021 0.033 -0.065 1.161 2.423 -2.188 -0.099
H13 1.299 1.703 -0.108 -0.016 -0.061 0.147 4.429 2.085 0.977 0.027
H14 1.317 0.852 2.005 0.064 0.012 -0.024 -1.613 -1.827 -0.491 0.057
H15 -0.061 -0.332 2.550 -0.048 -0.071 0.033 0.774 0.624 -1.279 0.062
H16 2.156 -1.483 2.253 -0.030 0.009 -0.055 2.655 -1.280 3.425 0.140
H17 1.087 -1.631 -0.611 -0.051 -0.052 -0.028 0.028 0.106 1.076 0.019
H18 -1.847 -0.990 0.979 -0.053 -0.072 0.043 0.866 1.314 -0.579 0.083
H19 -3.168 -0.325 -1.166 -0.076 -0.018 -0.084 1.498 -0.200 0.903 0.093

Sum of the work: 2.318 eV. Energy above the relaxed shape: 2.425 eV

C/C(O)=C\c1ccc([N+](=O)[O-])cc1

atom x y z dx dy dz Fx Fy Fz work
C1 0.261 1.722 -2.332 -0.012 -0.050 0.073 -0.315 4.282 -3.199 0.222
C2 -1.000 1.737 -1.700 0.048 -0.028 0.017 -3.300 2.076 -1.448 0.121
O3 -1.991 2.605 -2.451 -0.079 -0.008 -0.109 1.797 -1.847 2.370 0.193
C4 -1.346 1.045 -0.649 0.053 -0.041 -0.037 -3.751 0.943 2.610 0.167
C5 -0.615 0.132 0.150 -0.038 0.000 0.014 2.525 -1.924 0.977 0.041
C6 -0.647 0.053 1.583 0.061 -0.026 0.053 -4.099 3.737 -2.371 0.236
C7 0.019 -0.875 2.288 -0.016 -0.066 -0.004 -2.120 2.805 3.618 0.083
C8 0.890 -1.645 1.729 -0.026 0.015 0.085 2.828 -2.290 -6.465 0.329
N9 1.641 -2.562 2.428 -0.067 0.040 -0.011 2.589 -2.757 3.720 0.162
O10 1.483 -2.602 3.682 -0.068 -0.008 0.031 -0.115 0.219 -1.660 0.023
O11 2.484 -3.303 1.880 0.004 0.037 0.038 -1.232 1.107 -0.071 -0.017
C12 1.082 -1.632 0.294 0.023 0.025 0.029 -0.794 -0.096 -0.614 0.019
C13 0.265 -0.777 -0.497 -0.039 -0.012 -0.015 0.604 -0.452 5.806 0.053
H14 0.455 2.821 -2.699 -0.064 0.023 -0.030 -0.025 -2.022 0.742 0.034
H15 1.045 1.357 -1.810 -0.011 -0.010 -0.038 2.235 -0.980 1.891 0.043
H16 0.141 1.171 -3.213 -0.087 -0.026 0.117 0.170 -0.875 -1.621 0.091
H17 -2.792 2.643 -1.888 -0.024 0.074 0.020 0.714 -0.152 -0.486 0.019
H18 -2.344 1.280 -0.169 0.037 -0.007 0.024 0.861 -0.201 -0.857 -0.006
H19 -1.429 0.831 2.039 -0.032 0.079 0.017 1.999 -1.969 -0.507 0.114
H20 -0.049 -0.821 3.351 0.005 0.026 -0.015 -0.145 -0.355 0.528 0.009
H21 1.756 -2.354 -0.248 0.020 -0.001 -0.046 -0.706 0.903 1.110 0.033
H22 0.347 -0.800 -1.484 -0.032 -0.010 0.074 0.276 -0.154 -4.075 0.154

Sum of the work: 2.123 eV. Energy above the relaxed shape: 2.136 eV

CC(=O)N/C=C\c1cccc(-c2cccs2)c1

atom x y z dx dy dz Fx Fy Fz work
C1 -3.242 2.523 -0.425 -0.001 0.013 0.000 0.954 -0.803 0.266 0.006
C2 -2.896 1.788 -1.706 -0.004 -0.006 -0.002 -0.235 0.083 -0.240 0.000
O3 -3.627 1.781 -2.689 -0.006 -0.009 -0.015 0.572 -0.033 0.730 0.007
N4 -1.666 1.162 -1.687 0.010 0.009 0.006 -0.420 -0.168 -0.487 0.004
C5 -1.163 0.514 -2.821 -0.009 -0.015 -0.001 -0.913 0.965 0.324 0.003
C6 0.011 -0.086 -2.864 -0.008 0.034 0.007 1.226 -1.105 -0.572 0.026
C7 0.944 -0.300 -1.739 -0.001 0.027 0.012 -0.614 -0.271 -0.352 0.005
C8 2.305 -0.281 -1.975 -0.020 -0.022 -0.007 1.148 0.381 0.859 0.019
C9 3.201 -0.417 -0.881 -0.015 0.018 0.036 1.553 -0.082 -2.758 0.062
C10 2.745 -0.692 0.374 -0.005 -0.010 0.006 0.995 0.243 0.265 0.003
C11 1.400 -0.784 0.593 0.022 0.005 -0.013 -2.173 -0.134 0.711 0.029
C12 0.891 -1.050 1.947 0.012 0.026 -0.008 -0.879 0.436 -0.596 -0.003
C13 1.503 -1.707 2.946 -0.006 0.036 -0.028 1.369 -1.354 1.510 0.050
C14 0.702 -1.814 4.131 -0.023 0.012 -0.024 0.078 -0.231 0.349 0.006
C15 -0.541 -1.229 4.015 -0.050 -0.010 -0.003 1.486 -0.461 -0.043 0.035
S16 -0.708 -0.557 2.468 -0.025 -0.011 0.010 0.050 0.368 -0.799 0.007
C17 0.490 -0.615 -0.452 -0.002 0.005 0.009 -0.477 0.251 -0.327 0.000
H18 -3.112 3.576 -0.596 0.041 -0.006 -0.001 -0.031 0.465 -0.017 0.002
H19 -2.603 2.208 0.421 -0.003 -0.024 0.012 -0.155 0.221 -0.451 0.005
H20 -4.249 2.314 -0.144 0.028 0.019 0.034 -0.721 -0.006 -0.041 0.011
H21 -1.106 1.166 -0.853 0.000 -0.050 0.014 -0.092 0.165 0.040 0.004
H22 -1.798 0.642 -3.687 -0.016 0.004 0.004 0.043 -0.099 0.049 0.000
H23 0.331 -0.491 -3.836 0.002 -0.006 0.004 -0.175 0.280 0.525 0.000
H24 2.684 -0.083 -2.975 -0.011 -0.028 -0.011 -0.051 -0.051 0.232 0.000
H25 4.312 -0.364 -1.141 0.033 0.001 -0.045 -1.655 -0.048 0.711 0.043
H26 3.436 -0.791 1.190 -0.010 -0.009 0.001 0.131 -0.030 0.221 0.000
H27 2.520 -2.189 2.875 0.030 -0.009 0.004 -1.292 0.715 -0.015 0.023
H28 1.041 -2.330 5.036 -0.002 -0.011 -0.024 -0.181 0.299 -0.419 -0.004
H29 -1.268 -1.130 4.790 0.012 0.004 0.043 -0.390 0.033 0.039 0.001
H30 -0.602 -0.740 -0.330 -0.035 0.036 -0.037 0.847 -0.032 0.289 0.021

Sum of the work: 0.366 eV. Energy above the relaxed shape: 0.368 eV

C=C[C@H](OC(=O)CCC(=O)O)C(=C)C

atom x y z dx dy dz Fx Fy Fz work
C1 -2.038 0.147 2.937 0.000 0.000 0.000 0.006 -0.025 0.014 0.000
C2 -1.605 0.950 1.968 0.000 0.000 0.000 0.029 -0.026 0.036 0.000
C3 -1.309 0.466 0.588 0.000 0.000 0.000 0.006 -0.009 0.033 0.000
O4 0.108 0.674 0.338 0.000 0.000 0.000 0.026 -0.011 -0.006 0.000
C5 0.911 -0.382 0.534 0.000 0.000 0.000 -0.047 0.008 -0.001 0.000
O6 0.536 -1.476 0.873 0.000 0.000 0.000 0.012 0.010 -0.007 0.000
C7 2.353 -0.015 0.296 0.000 0.000 0.000 0.001 0.025 -0.010 0.000
C8 3.159 -1.227 -0.120 0.000 0.000 0.000 0.014 -0.022 -0.018 0.000
C9 2.704 -1.750 -1.454 0.000 0.000 0.000 -0.044 0.030 -0.042 0.000
O10 1.876 -1.233 -2.159 0.000 0.000 0.000 0.034 -0.026 0.040 0.000
O11 3.347 -2.882 -1.795 0.000 0.000 0.000 0.021 0.010 0.036 0.000
C12 -2.042 1.165 -0.528 0.000 0.000 0.000 -0.052 0.057 0.456 0.000
C13 -3.039 2.017 -0.289 0.000 0.000 0.000 -1.152 0.932 3.807 0.000
C14 -1.612 0.781 -1.912 0.000 0.000 0.000 -0.063 0.054 -0.075 0.000
H15 -2.232 0.520 3.933 0.000 0.000 0.000 0.010 -0.006 -0.019 0.000
H16 -2.204 -0.907 2.755 0.000 0.000 0.000 -0.005 0.019 -0.001 0.000
H17 -1.423 2.001 2.160 0.000 0.000 0.000 0.018 -0.005 -0.002 0.000
H18 -1.495 -0.607 0.527 0.000 0.000 0.000 -0.004 0.000 -0.001 0.000
H19 2.399 0.773 -0.451 0.000 0.000 0.000 -0.004 -0.011 0.010 0.000
H20 2.741 0.392 1.232 0.000 0.000 0.000 0.002 0.001 0.002 0.000
H21 3.062 -2.033 0.606 0.000 0.000 0.000 0.002 -0.001 0.004 0.000
H22 4.220 -0.989 -0.198 0.000 0.000 0.000 -0.001 -0.002 0.005 0.000
H23 3.000 -3.145 -2.655 0.000 0.000 0.000 -0.017 -0.004 -0.026 0.000
H24 -3.582 2.471 -1.107 0.000 0.000 0.000 -0.140 0.117 0.219 0.000
H25 -3.442 2.342 1.017 -0.094 0.074 0.302 1.355 -1.118 -4.489 0.783
H26 -0.571 1.050 -2.088 0.000 0.000 0.000 -0.011 0.015 0.022 0.000
H27 -1.684 -0.299 -2.050 0.000 0.000 0.000 -0.013 0.001 0.019 0.000
H28 -2.234 1.269 -2.659 0.000 0.000 0.000 0.015 -0.013 -0.007 0.000

Sum of the work: 0.783 eV. Energy above the relaxed shape: 1.053 eV

CO[C@](O)(CN)CF

atom x y z dx dy dz Fx Fy Fz work
C1 -1.094 1.201 -1.413 -0.079 -0.212 -0.040 0.318 7.411 5.579 0.910
O2 -0.638 0.057 -1.064 -0.124 -0.085 -0.069 1.149 -5.468 3.278 -0.048
C3 -0.088 -0.131 0.507 -0.156 -0.213 0.221 11.844 3.991 -13.243 2.812
O4 0.964 0.969 0.511 -0.173 -0.003 0.090 3.361 -4.549 -2.282 0.387
C5 0.584 -1.454 0.348 0.023 -0.101 -0.061 -7.795 0.083 1.845 0.150
N6 1.740 -1.400 -0.290 0.052 0.103 0.219 3.102 -4.903 -8.854 1.141
C7 -0.778 0.402 1.443 0.124 -0.067 0.055 1.332 13.192 0.809 0.337
F8 -1.753 -0.189 1.328 0.300 0.102 0.029 -19.780 -10.616 0.175 3.506
H9 -1.982 1.656 -0.779 -0.030 0.018 0.080 1.051 -1.116 -0.996 0.066
H10 -1.304 1.369 -2.355 -0.099 0.007 0.086 -1.344 -0.313 -5.003 0.150
H11 -0.281 2.066 -1.256 0.004 -0.131 -0.084 -1.209 -1.353 -0.035 -0.088
H12 1.786 0.352 0.020 -0.100 -0.159 0.009 -2.692 2.710 1.822 0.073
H13 0.679 -1.481 1.323 -0.242 0.028 -0.102 1.541 -1.873 5.433 0.490
H14 -0.329 -2.099 0.151 -0.057 -0.068 -0.069 1.539 -0.086 -0.570 0.021
H15 2.194 -2.428 -0.378 -0.007 -0.077 -0.062 -0.820 2.926 1.334 0.151
H16 1.293 -1.632 -1.406 -0.055 -0.075 0.053 1.946 1.921 3.073 0.044
H17 -0.493 0.296 2.333 -0.052 0.005 -0.025 3.840 0.052 7.294 0.191
H18 -1.219 1.577 1.265 -0.048 0.057 -0.040 2.619 -2.009 0.340 0.127

Sum of the work: 10.419 eV. Energy above the relaxed shape: 9.979 eV